# Reaction thermochemistry, calculated (isolated molecules, 298.15 K, ±2 kJ/mol)

reaction	type	heat of reaction (kJ/mol)	Gibbs energy of reaction (kJ/mol)
CC(C)C(=S)CC(=O)O + ClCl -> CC(C)(Cl)C(=S)CC(=O)O + Cl	chlorination of a saturated carbon	-126	-120
CC(C)C(=S)CC(=O)O + C -> CC(=S)CC(=O)O + CCC	exchange of groups with methane	17	7
CC(C)C(=S)CC(=O)O -> CC(=S)C(C)C + O=C=O	loss of carbon dioxide	-36	-81
CC(C)C(=S)CC(=O)O + CO -> COC(=O)CC(=S)C(C)C + O	esterification with methanol	-22	-17
CC(C)C(=S)CC(=O)O + ClCl -> CC(C)C(=S)C(Cl)C(=O)O + Cl	chlorination of a saturated carbon	-100	-96
CC(C)C(=S)CC(=O)O + CN -> CNC(=O)CC(=S)C(C)C + O	condensation of the acid with methylamine	-35	-31
CC(C)C(=S)CCCl + ClCl -> CC(C)(Cl)C(=S)CCCl + Cl	chlorination of a saturated carbon	-131	-126
CC(C)C(=S)CCCl -> C=CC(=S)C(C)C + Cl	loss of hydrogen chloride	49	5
CC(C)C(=S)CCCl + C -> CC(=S)CCCl + CCC	exchange of groups with methane	18	10
CC(C)C(=S)CCCl + ClCl -> CC(CCl)C(=S)CCCl + Cl	chlorination of a saturated carbon	-120	-117
CC(C)C(=S)CCCl + O -> CC(C)C(=S)CCO + Cl	exchange of chlorine for hydroxyl	17	20
CC(C)CC(=S)C1CO1 + C -> CCC + CCC(=S)C1CO1	exchange of groups with methane	19	11
CC(C)CC(=S)C1CO1 + O -> CC(C)CC(=S)C(O)CO	opening of the epoxide with water	-102	-54
CC(C)CC(=S)C1CO1 + ClCl -> CC(C)CC(=S)C1OC1Cl + Cl	chlorination of a saturated carbon	-122	-119
CC(C)CC(=S)C1CO1 + ClCl -> CC(C)(Cl)CC(=S)C1CO1 + Cl	chlorination of a saturated carbon	-131	-126
CC(C)CC(N)=S + C -> CC + CCCC(N)=S	exchange of groups with methane	21	16
CC(C)CC(N)=S + ClCl -> CC(CCl)CC(N)=S + Cl	chlorination of a saturated carbon	-123	-117
CC(C)CC(N)=S + ClCl -> CC(C)C(Cl)C(N)=S + Cl	chlorination of a saturated carbon	-128	-124
CC(C)CC(N)=S + C -> CCC + CCC(N)=S	exchange of groups with methane	22	14
CC(C)CC(O)=S + ClCl -> CC(C)C(Cl)C(O)=S + Cl	chlorination of a saturated carbon	-113	-110
CC(C)CC(O)=S + C -> CCC(C)C + OC=S	exchange of groups with methane	41	33
CC(C)CC(O)=S + ClCl -> CC(CCl)CC(O)=S + Cl	chlorination of a saturated carbon	-119	-117
CC(C)CC(O)=S + C -> CCC + CCC(O)=S	exchange of groups with methane	20	12
CC(C)CC=S + C -> C=S + CCC(C)C	exchange of groups with methane	37	33
CC(C)CC=S + ClCl -> CC(C)C(Cl)C=S + Cl	chlorination of a saturated carbon	-122	-119
CC(C)CC=S + C -> CCC + CCC=S	exchange of groups with methane	20	12
CC(C)CC=S + ClCl -> CC(CCl)CC=S + Cl	chlorination of a saturated carbon	-120	-118
CC(F)=S + C -> CC + FC=S	exchange of groups with methane	43	40
CC(F)=S + ClCl -> FC(=S)CCl + Cl	chlorination of a saturated carbon	-94	-93